# Conformers (computed, gas phase, atoms numbered as in the SMILES, hydrogens last, ±0.1 kcal/mol)

## C#CCOCC(=O)OC

conformer: shape, energy above the lowest (kcal/mol)
1: C2-C3-O4-C5 63°; C3-O4-C5-C6 75°; O4-C5-C6-O7 -175°; C5-C6-O8-C9 179°, 0.00
2: C2-C3-O4-C5 -174°; C3-O4-C5-C6 -73°; O4-C5-C6-O7 5°; C5-C6-O8-C9 -180°, 0.44
3: C2-C3-O4-C5 -65°; C3-O4-C5-C6 -179°; O4-C5-C6-O7 -3°; C5-C6-O8-C9 179°, 0.87
4: C2-C3-O4-C5 -65°; C3-O4-C5-C6 -179°; O4-C5-C6-O7 174°; C5-C6-O8-C9 -179°, 1.09

## C#CCOCC(C)C

1: C2-C3-O4-C5 -68°; C3-O4-C5-C6 179°; O4-C5-C6-C7 -62°, 0.00
2: C2-C3-O4-C5 67°; C3-O4-C5-C6 180°; O4-C5-C6-C7 176°, 0.02
3: C2-C3-O4-C5 -68°; C3-O4-C5-C6 179°; O4-C5-C6-C7 62°, 0.34
4: C2-C3-O4-C5 -180°; C3-O4-C5-C6 -179°; O4-C5-C6-C7 61°, 1.00
5: C2-C3-O4-C5 -180°; C3-O4-C5-C6 -180°; O4-C5-C6-C7 -62°, 1.29

## C#CCOCC(N)=O

1: C2-C3-O4-C5 -67°; C3-O4-C5-C6 178°; O4-C5-C6-N7 -4°; C5-C6-N7-H14 -179°, 0.00
2: C2-C3-O4-C5 -69°; C3-O4-C5-C6 -84°; O4-C5-C6-N7 -13°; C5-C6-N7-H14 -171°, 0.75
3: C2-C3-O4-C5 179°; C3-O4-C5-C6 178°; O4-C5-C6-N7 -3°; C5-C6-N7-H14 179°, 0.80
4: C2-C3-O4-C5 -64°; C3-O4-C5-C6 106°; O4-C5-C6-N7 11°; C5-C6-N7-H14 -176°, 1.12

## C#CCOCC=C

1: C2-C3-O4-C5 64°; C3-O4-C5-C6 67°; O4-C5-C6-C7 -119°, 0.00
2: C2-C3-O4-C5 67°; C3-O4-C5-C6 180°; O4-C5-C6-C7 0°, 0.52
3: C2-C3-O4-C5 67°; C3-O4-C5-C6 -177°; O4-C5-C6-C7 -125°, 0.71
4: C2-C3-O4-C5 -66°; C3-O4-C5-C6 -175°; O4-C5-C6-C7 -126°, 0.72
5: C2-C3-O4-C5 -69°; C3-O4-C5-C6 -80°; O4-C5-C6-C7 -10°, 0.82

## C#CCOCCC

1: C2-C3-O4-C5 -68°; C3-O4-C5-C6 179°; O4-C5-C6-C7 -64°, 0.00
2: C2-C3-O4-C5 67°; C3-O4-C5-C6 179°; O4-C5-C6-C7 -64°, 0.02
3: C2-C3-O4-C5 67°; C3-O4-C5-C6 180°; O4-C5-C6-C7 -180°, 0.16
4: C2-C3-O4-C5 -179°; C3-O4-C5-C6 -180°; O4-C5-C6-C7 63°, 1.00
5: C2-C3-O4-C5 -180°; C3-O4-C5-C6 -179°; O4-C5-C6-C7 180°, 1.21

## C#CCOCCl

1: C2-C3-O4-C5 -61°; C3-O4-C5-Cl6 -69°, 0.00
2: C2-C3-O4-C5 -176°; C3-O4-C5-Cl6 -70°, 1.51
3: C2-C3-O4-C5 -98°; C3-O4-C5-Cl6 71°, 3.03
4: C2-C3-O4-C5 65°; C3-O4-C5-Cl6 177°, 4.47
5: C2-C3-O4-C5 -180°; C3-O4-C5-Cl6 179°, 5.99